Calculated geometry (gas phase, Å, at the energy minimum)

51
C17H27N3OS3
S -2.71 0.79 -0.43
C -2.34 -0.93 -0.92
H 2.60 3.05 -1.13
H -0.76 -1.04 0.48
H 3.37 3.22 2.38
H 4.52 1.59 -1.85
H 0.71 -2.54 -0.81
N 1.77 0.02 2.16
S 0.96 3.15 2.59
H -1.49 2.25 -2.75
H -0.48 0.91 1.41
H -2.98 -1.82 0.91
C -0.49 1.80 0.77
H 1.64 -1.35 3.70
O -2.47 -1.09 -2.32
H 2.71 4.42 3.51
S -0.86 2.82 -1.71
N 3.47 -0.23 0.63
C -0.20 0.15 -1.20
H -1.25 2.47 1.18
H -0.32 0.13 -2.28
C 2.46 0.52 1.08
N 4.17 0.16 -0.44
C 2.29 -1.14 2.86
H -0.84 -4.52 -0.71
C 2.84 2.14 -0.60
H -4.22 -1.86 -0.34
H 0.86 0.21 -0.98
C -2.66 -3.37 -0.57
H 2.60 4.70 1.77
H -4.39 -1.85 -2.56
C 0.86 2.53 0.87
H -2.90 -3.54 -1.62
H -0.94 -3.50 0.71
C -0.96 1.36 -0.63
C -0.35 -2.45 -1.06
H 1.38 0.74 2.75
H -3.69 -0.95 -3.91
C 2.06 1.74 0.46
H -4.27 -0.08 -2.48
H 3.32 -0.99 3.21
C 2.58 3.94 2.54
C -0.86 -1.09 -0.61
H 2.30 -2.00 2.19
C -3.15 -1.98 -0.16
H 0.82 3.42 0.23
C -1.16 -3.54 -0.36
H -0.45 -2.53 -2.14
C -3.78 -0.99 -2.83
C 3.89 1.32 -1.01
H -3.21 -4.13 0.00
SMILES: CNc1nnccc1[C@@H](C[C@@]1(S)C[C@@H]2CCCC[C@@]2(OC)S1)SC

51
C17H27N3OS3
C -3.71 0.16 -2.35
C -2.05 0.95 -0.58
S 0.59 3.42 -0.17
H 2.68 -2.68 -0.96
H -4.95 1.41 -0.13
H 5.69 0.00 1.16
C 1.79 -2.07 -1.12
N -4.17 -2.17 -2.62
H 4.79 1.62 2.83
H 3.81 -1.56 1.03
H 4.76 1.27 0.37
C -4.37 -0.91 -2.96
H 0.10 1.73 1.95
C 0.42 0.98 1.23
H -1.19 -3.82 -0.78
H -2.40 -3.75 0.49
H -4.90 3.06 0.54
C -2.80 -0.10 -1.36
H -0.86 -1.32 -0.03
C 2.73 1.42 2.22
H 1.65 -0.43 2.32
H -0.62 1.66 -2.05
S -2.87 2.57 -0.57
S 2.10 1.10 -0.91
C 4.68 0.41 1.04
C -1.49 -3.29 0.13
H -0.70 3.64 0.13
H 2.76 2.31 1.59
N -1.70 -1.87 -0.10
C 3.79 -0.65 0.41
H -0.31 0.17 1.24
H 4.11 0.01 3.08
C 4.13 0.86 2.39
C 1.78 0.39 1.61
H 4.16 -0.93 -0.57
C -0.62 1.07 -1.13
H 2.32 1.73 3.19
C -4.33 2.14 0.40
C 0.48 1.60 -0.19
H -4.04 1.75 1.37
H 0.94 -2.73 -1.30
H -5.09 -0.75 -3.75
H -3.93 1.19 -2.63
C -2.59 -1.48 -1.07
H -2.02 0.62 0.46
O 1.47 -1.32 0.05
H -0.31 0.06 -1.42
H -0.71 -3.39 0.88
H 1.93 -1.41 -1.97
C 2.33 -0.22 0.32
N -3.27 -2.46 -1.67
SMILES: CNc1nnccc1[C@@H](C[C@@]1(S)C[C@@H]2CCCC[C@]2(OC)S1)SC

51
C17H27N3OS3
C 0.27 1.77 0.85
C -3.51 1.58 1.18
H 4.00 -2.41 -4.28
C 0.72 -0.55 -1.19
H -0.21 0.28 4.47
H -3.46 3.71 0.84
H 2.44 0.61 -0.51
H 4.80 -2.83 -2.77
H -1.71 0.25 5.43
H -0.97 -2.66 -0.95
H -4.30 1.39 0.45
H -0.28 -1.00 -3.95
C -1.41 0.62 2.20
H -3.99 1.66 2.16
N 2.30 -3.70 -2.62
H 2.72 -0.24 2.72
H -2.14 3.29 2.85
H -3.03 -0.53 1.44
H 2.33 -0.98 0.19
H -0.62 0.66 -4.46
H -0.26 1.65 -0.09
H -2.10 0.30 0.19
S -0.08 -0.66 1.91
C 0.93 -1.97 -1.65
N 1.36 -4.62 -2.38
H -0.08 2.13 2.90
H -1.11 1.79 4.77
C -2.54 0.41 1.19
C -0.69 1.96 2.01
C 4.29 -2.03 -3.30
H -0.50 -5.03 -1.66
C 2.11 -2.43 -2.28
H -1.48 -0.03 -3.07
C 1.09 0.50 1.14
O -2.01 0.45 3.45
H 4.97 -1.19 -3.43
C -1.67 3.12 1.87
H -0.28 -0.51 -0.76
C 0.22 -4.24 -1.82
C -0.53 -0.00 -3.60
S 0.76 0.67 -2.55
C -1.20 0.71 4.59
C 1.73 -0.12 -0.11
H 2.85 -0.62 -2.72
N 3.15 -1.56 -2.53
H 0.94 2.63 0.73
H -1.11 4.03 1.63
S 2.43 1.00 2.29
C -2.77 2.87 0.85
C -0.04 -2.92 -1.44
H -2.34 2.80 -0.15
SMILES: CNc1nnccc1[C@@H](C[C@@]1(S)C[C@H]2CCCC[C@@]2(OC)S1)SC

51
C17H27N3OS3
N -1.58 3.96 -0.32
H -3.36 2.59 2.87
H -1.75 -2.75 -4.06
C 1.13 -0.05 -1.45
C -1.29 -3.59 -2.13
C -0.17 -3.58 -1.09
C 2.29 0.68 0.77
H 0.04 4.70 -1.32
H -0.45 -4.15 -0.20
H 2.76 1.56 0.34
C -3.19 1.59 2.47
C 2.14 -0.38 -0.34
C 0.16 -2.14 -0.73
C -0.51 -1.33 -3.00
H 1.60 0.56 -2.23
C 0.15 2.12 0.86
C -1.55 -2.01 0.94
H -1.50 -4.62 -2.42
H -3.45 0.85 3.22
C 0.61 -1.38 -1.97
C -0.29 3.96 -0.60
H -1.19 1.15 2.85
H -1.36 -0.79 -2.59
N -2.05 3.10 0.58
S 1.60 -1.98 0.39
H 0.37 0.13 1.55
C -0.92 -2.76 -3.36
C 0.62 3.05 -0.04
N -1.81 1.37 2.08
C 2.13 3.00 3.12
H -2.22 -1.25 1.33
H 2.33 3.33 4.14
C -1.24 2.23 1.17
S 3.76 -0.57 -1.18
H 2.99 0.29 1.51
H 1.65 3.07 -0.35
H 3.07 2.89 2.60
C 0.98 1.04 1.49
H -0.17 -0.80 -3.89
H -2.20 -3.18 -1.68
H -0.79 -2.24 1.69
H 1.45 -1.93 -2.39
H 1.50 3.74 2.62
O -0.95 -1.44 -0.22
H 0.73 -4.05 -1.49
H -2.11 -2.91 0.70
S 1.28 1.42 3.25
H -3.84 1.47 1.61
H -0.08 -3.25 -3.88
H 0.29 0.52 -1.04
H 4.38 -1.22 -0.18
SMILES: CNc1nnccc1[C@@H](C[C@]1(S)C[C@@H]2CCCC[C@@]2(OC)S1)SC

22
C7H11N3O
C 0.09 0.99 -1.42
C -1.70 1.36 0.31
O 2.29 0.58 -0.61
H -3.24 1.47 1.84
H 1.23 -1.14 -0.39
H 1.41 -3.37 0.18
C -2.45 0.88 1.39
N -2.27 -0.32 1.92
C 1.43 1.61 -1.10
H -1.91 2.33 -0.12
N 0.40 -1.58 -0.05
H -0.50 1.73 -1.97
C -0.54 -0.70 0.42
N -1.30 -1.11 1.43
C -0.71 0.56 -0.22
H 1.31 2.39 -0.35
H 3.10 0.98 -0.28
H 1.85 2.05 -2.00
H -0.29 -3.41 0.70
H 0.24 0.14 -2.08
H 0.91 -2.64 1.72
C 0.62 -2.82 0.69
SMILES: CNc1nnccc1CCO

54
C18H30N4O2
H 1.44 -2.43 -3.30
H 0.28 -4.14 -1.04
C -1.24 -1.42 2.80
H 0.07 1.65 2.31
H -1.21 -2.65 -3.24
H -2.01 -1.16 3.52
C 0.92 2.30 2.52
H -0.36 2.42 0.12
C 2.94 -0.09 -0.51
H 0.27 -4.54 -2.75
H -1.93 -3.64 -1.96
C -1.09 -2.98 -2.20
H 1.90 3.94 1.50
H 2.36 -3.28 -2.06
H -0.91 -2.44 2.97
C 1.65 2.08 -0.58
H 2.94 2.02 3.21
C -2.24 -0.16 0.97
H 1.33 -1.87 -0.32
N -2.89 2.02 1.44
H 2.56 2.66 -0.76
C 1.28 -1.55 -1.37
N -2.38 0.85 1.84
C 0.59 2.96 0.08
O 2.88 1.33 1.35
C 1.41 -2.77 -2.26
H 1.29 1.73 -1.54
H -0.40 -0.74 2.96
H 3.83 0.44 -0.87
H -0.12 -0.56 -2.65
C -3.09 1.18 -0.79
H -3.62 3.16 -0.08
H -3.37 1.36 -1.82
N -1.76 -1.34 1.45
H 0.74 2.70 3.52
C 2.21 1.50 2.59
C -3.23 2.18 0.17
C -2.46 -1.19 -1.36
C 0.93 3.44 1.49
H 0.42 3.83 -0.56
H 1.20 0.36 0.66
C 0.23 -3.71 -2.04
N -1.15 -1.84 -1.30
H 0.18 4.17 1.79
H 2.02 0.52 3.04
H -3.20 -1.95 -1.11
H 3.27 -0.88 0.17
C 2.07 0.89 0.27
H -2.68 -0.83 -2.38
O 2.32 -0.64 -1.65
H -0.18 -0.02 -0.97
C -2.59 -0.04 -0.40
H -1.35 -1.92 0.74
C -0.08 -0.90 -1.60
SMILES: CNc1nnccc1CN1CCC[C@@H](OC[C@@H]2CCCCCO2)C1